Computed forces (±0.2 kcal/mol/Å), one bond to hydrogen stretched or pressed. Atoms in the order of the SMILES, hydrogens last

molecule,bond,relaxed length (Å),length (Å),"force on H, away from its neighbour (kcal/mol/Å)",energy above the relaxed shape (kcal/mol)
C=C(CO/C=C/CC)N(C)C,C5–H16,1.083,1.299,-96.2,12.8